Isomers of C11H9BN4O5S (computed, isolated molecules, 298.15 K, ±1.3 kJ/mol)

isomer,relative enthalpy (kJ/mol)
N#Cc1nc2c([nH]1)[C@@H](B(O)O)O[C@@H](C(=O)Oc1ccsn1)C2,0
N#Cc1nc2c([nH]1)[C@@H](B(O)O)O[C@H](C(=O)Oc1ccsn1)C2,13